## Isomers of C7H10N4O3 (calculated, isolated molecules, 298.15 K, machine-learned potential, ±1 kJ/mol)

isomer: enthalpy above the lowest of these (kJ/mol)
- C[C@](/C=N\O)(C/C=N\O)c1ncno1: 5.7
- C[C@](/C=N\O)(C/C=N/O)c1ncno1: 5.6
- C[C@](/C=N/O)(C/C=N\O)c1ncno1: 0.5
- C[C@](/C=N/O)(C/C=N/O)c1ncno1: 0.0